## Bond dissociation enthalpies (calculated, gas phase, 298.15 K, some bonds left out, ±2 kJ/mol)

### CC(=O)OC1C(=O)NC(=O)C1C(C)C

bond	radicals formed	bond dissociation enthalpy (kJ/mol)
C-C	methyl radical ([CH3]) + CC(C)C1C(=O)NC(=O)C1O[C]=O	402
C-O	acetyl radical (C[C]=O) + CC(C)C1C(=O)NC(=O)C1[O]	426
C-O	CC([O])=O + CC(C)C1[CH]C(=O)NC1=O	338
C-C	CC(=O)OC1[CH]C(=O)NC1=O + isopropyl radical (C[CH]C)	357
C-C	C[CH]C1C(=O)NC(=O)C1OC(C)=O + methyl radical ([CH3])	372
C-H	[CH2]C(=O)OC1C(=O)NC(=O)C1C(C)C + hydrogen atom ([H])	413
C-H	CC(=O)O[C]1C(=O)NC(=O)C1C(C)C + hydrogen atom ([H])	387
N-H	CC(=O)OC1C(=O)[N]C(=O)C1C(C)C + hydrogen atom ([H])	510
C-H	CC(=O)OC1[C](C(C)C)C(=O)NC1=O + hydrogen atom ([H])	388
C-H	C[C](C)C1C(=O)NC(=O)C1OC(C)=O + hydrogen atom ([H])	407
C-H	[CH2]C(C)C1C(=O)NC(=O)C1OC(C)=O + hydrogen atom ([H])	423

### CN(C)C=CCCN

bond	radicals formed	bond dissociation enthalpy (kJ/mol)
C-N	methyl radical ([CH3]) + C[N]C=CCCN	280
C-N	C[N]C + [CH]=CCCN	398
C-C	[CH]=CN(C)C + [CH2]CN	427
C-C	[CH2]C=CN(C)C + [CH2]N	278
C-N	[CH2]CC=CN(C)C + amino radical ([NH2])	362
C-H	[CH2]N(C)C=CCCN + hydrogen atom ([H])	380
C-H	CN(C)[C]=CCCN + hydrogen atom ([H])	447
C-H	CN(C)C=[C]CCN + hydrogen atom ([H])	458
C-H	CN(C)C=C[CH]CN + hydrogen atom ([H])	355
C-H	CN(C)C=CC[CH]N + hydrogen atom ([H])	384
N-H	CN(C)C=CCC[NH] + hydrogen atom ([H])	418

### benzylcyclopropane (c1ccc(CC2CC2)cc1)

bond	radicals formed	bond dissociation enthalpy (kJ/mol)
C-C	phenyl radical ([c]1ccccc1) + [CH2]C1CC1	417
C-C	benzyl radical ([CH2]c1ccccc1) + [CH]1CC1	361
C-H	[c]1ccc(CC2CC2)cc1 + hydrogen atom ([H])	472
C-H	[c]1cccc(CC2CC2)c1 + hydrogen atom ([H])	470
C-H	[c]1ccccc1CC1CC1 + hydrogen atom ([H])	470
C-H	[CH](c1ccccc1)C1CC1 + hydrogen atom ([H])	360
C-H	c1ccc(C[C]2CC2)cc1 + hydrogen atom ([H])	446
C-H	[CH]1CC1Cc1ccccc1 + hydrogen atom ([H])	455

### CSC1CCC(=O)C(C#N)C1

bond	radicals formed	bond dissociation enthalpy (kJ/mol)
C-S	methyl radical ([CH3]) + N#CC1CC([S])CCC1=O	311
C-S	C[S] + N#CC1C[CH]CCC1=O	302
C-C	CSC1C[CH]C(=O)CC1 + [C]#N	457
C-H	[CH2]SC1CCC(=O)C(C#N)C1 + hydrogen atom ([H])	395
C-H	CS[C]1CCC(=O)C(C#N)C1 + hydrogen atom ([H])	387
C-H	CSC1[CH]CC(=O)C(C#N)C1 + hydrogen atom ([H])	412
C-H	CSC1C[CH]C(=O)C(C#N)C1 + hydrogen atom ([H])	383
C-H	CSC1CCC(=O)[C](C#N)C1 + hydrogen atom ([H])	364
C-H	CSC1[CH]C(C#N)C(=O)CC1 + hydrogen atom ([H])	413

### CC(=O)CNC(=O)C(N)C(C)=O

bond	radicals formed	bond dissociation enthalpy (kJ/mol)
C-C	methyl radical ([CH3]) + CC(=O)C(N)C(=O)NC[C]=O	359
C-C	acetyl radical (C[C]=O) + [CH2]NC(=O)C(N)C(C)=O	321
C-N	[CH2]C(C)=O + CC(=O)C(N)C([NH])=O	393
C-N	CC(=O)C[NH] + CC(=O)C(N)[C]=O	428
C-N	CC(=O)[CH]C(=O)NCC(C)=O + amino radical ([NH2])	337
C-C	CC(=O)CNC(=O)[CH]N + acetyl radical (C[C]=O)	284
C-C	CC(=O)CNC(=O)C(N)[C]=O + methyl radical ([CH3])	369
C-H	[CH2]C(=O)CNC(=O)C(N)C(C)=O + hydrogen atom ([H])	403
C-H	CC(=O)[CH]NC(=O)C(N)C(C)=O + hydrogen atom ([H])	342
N-H	CC(=O)C[N]C(=O)C(N)C(C)=O + hydrogen atom ([H])	469
C-H	CC(=O)CNC(=O)[C](N)C(C)=O + hydrogen atom ([H])	326
N-H	CC(=O)CNC(=O)C([NH])C(C)=O + hydrogen atom ([H])	428
C-H	[CH2]C(=O)C(N)C(=O)NCC(C)=O + hydrogen atom ([H])	400

### CCCPOc1ccccc1

bond	radicals formed	bond dissociation enthalpy (kJ/mol)
C-C	methyl radical ([CH3]) + [CH2]CPOc1ccccc1	370
C-C	ethyl radical ([CH2]C) + [CH2]POc1ccccc1	355
C-P	[CH2]CC + [PH]Oc1ccccc1	295
O-P	CCC[PH] + phenoxy radical ([O]c1ccccc1)	269
C-O	CCCP[O] + phenyl radical ([c]1ccccc1)	305
C-H	[CH2]CCPOc1ccccc1 + hydrogen atom ([H])	425
C-H	C[CH]CPOc1ccccc1 + hydrogen atom ([H])	405
C-H	CC[CH]POc1ccccc1 + hydrogen atom ([H])	401
P-H	CCC[P]Oc1ccccc1 + hydrogen atom ([H])	320
C-H	CCCPOc1[c]cccc1 + hydrogen atom ([H])	470
C-H	CCCPOc1c[c]ccc1 + hydrogen atom ([H])	471
C-H	CCCPOc1cc[c]cc1 + hydrogen atom ([H])	475

### O=C(O)c1cnc(C2CC2)cn1

bond	radicals formed	bond dissociation enthalpy (kJ/mol)
C-O	O=[C]c1cnc(C2CC2)cn1 + hydroxyl radical ([OH])	467
C-C	O=[C]O + [c]1cnc(C2CC2)cn1	428
C-C	O=C(O)c1cn[c]cn1 + [CH]1CC1	474
O-H	[O]C(=O)c1cnc(C2CC2)cn1 + hydrogen atom ([H])	470
C-H	O=C(O)c1[c]nc(C2CC2)cn1 + hydrogen atom ([H])	459
C-H	O=C(O)c1cnc([C]2CC2)cn1 + hydrogen atom ([H])	420
C-H	O=C(O)c1cnc(C2[CH]C2)cn1 + hydrogen atom ([H])	457
C-H	O=C(O)c1cnc(C2CC2)[c]n1 + hydrogen atom ([H])	455

### COC(CC1CC1)=NCc1ccccc1

bond	radicals formed	bond dissociation enthalpy (kJ/mol)
C-O	methyl radical ([CH3]) + [O]C(CC1CC1)=NCc1ccccc1	303
C-O	methoxy radical (C[O]) + [C](CC1CC1)=NCc1ccccc1	402
C-C	CO[C]=NCc1ccccc1 + [CH2]C1CC1	383
C-C	[CH2]C(=NCc1ccccc1)OC + [CH]1CC1	386
C-N	COC(=[N])CC1CC1 + benzyl radical ([CH2]c1ccccc1)	282
C-C	[CH2]N=C(CC1CC1)OC + phenyl radical ([c]1ccccc1)	384
C-H	[CH2]OC(CC1CC1)=NCc1ccccc1 + hydrogen atom ([H])	411
C-H	COC([CH]C1CC1)=NCc1ccccc1 + hydrogen atom ([H])	374
C-H	COC(C[C]1CC1)=NCc1ccccc1 + hydrogen atom ([H])	443
C-H	COC(CC1[CH]C1)=NCc1ccccc1 + hydrogen atom ([H])	452
C-H	COC(CC1CC1)=N[CH]c1ccccc1 + hydrogen atom ([H])	326
C-H	COC(CC1CC1)=NCc1[c]cccc1 + hydrogen atom ([H])	470
C-H	COC(CC1CC1)=NCc1c[c]ccc1 + hydrogen atom ([H])	469
C-H	COC(CC1CC1)=NCc1cc[c]cc1 + hydrogen atom ([H])	472